# Computed enthalpies of homolysis (gas phase, 298.15 K, some bonds left out, ±0.02 eV)

## C=CC(O)C(=O)OCC(C)=O

bond: radicals formed; enthalpy of homolysis (eV)
C-H: [CH]=CC(O)C(=O)OCC(C)=O + hydrogen atom ([H]); 4.856
O-H: C=CC([O])C(=O)OCC(C)=O + hydrogen atom ([H]); 4.795
C-H: C=[C]C(O)C(=O)OCC(C)=O + hydrogen atom ([H]); 4.787
C-H: [CH2]C(=O)COC(=O)C(O)C=C + hydrogen atom ([H]); 4.181
C-H: C=CC(O)C(=O)O[CH]C(C)=O + hydrogen atom ([H]); 3.940
C-C: C=CC(O)C(=O)OC[C]=O + methyl radical ([CH3]); 3.729
C-C: vinyl radical ([CH]=C) + CC(=O)COC(=O)[CH]O; 3.722
C-O: C=CC(O)C([O])=O + [CH2]C(C)=O; 3.686
C-C: [CH2]OC(=O)C(O)C=C + acetyl radical (C[C]=O); 3.558
C-O: C=C[CH]C(=O)OCC(C)=O + hydroxyl radical ([OH]); 3.341
C-C: C=C[CH]O + CC(=O)CO[C]=O; 3.288
C-H: C=C[C](O)C(=O)OCC(C)=O + hydrogen atom ([H]); 3.158

## benzoic acid (O=C(O)c1ccccc1)

C-H: O=C(O)c1[c]cccc1 + hydrogen atom ([H]); 4.936
C-H: O=C(O)c1c[c]ccc1 + hydrogen atom ([H]); 4.902
C-H: O=C(O)c1cc[c]cc1 + hydrogen atom ([H]); 4.892
C-O: O=[C]c1ccccc1 + hydroxyl radical ([OH]); 4.749
O-H: [O]C(=O)c1ccccc1 + hydrogen atom ([H]); 4.747
C-C: O=[C]O + phenyl radical ([c]1ccccc1); 4.631

## NCC(O)C(O)CC=O

O-H: NCC(O)C([O])CC=O + hydrogen atom ([H]); 4.715
O-H: NCC([O])C(O)CC=O + hydrogen atom ([H]); 4.670
N-H: [NH]CC(O)C(O)CC=O + hydrogen atom ([H]); 4.403
C-O: NC[CH]C(O)CC=O + hydroxyl radical ([OH]); 4.324
C-O: NCC(O)[CH]CC=O + hydroxyl radical ([OH]); 4.277
C-H: NC[C](O)C(O)CC=O + hydrogen atom ([H]); 4.088
C-H: NCC(O)[C](O)CC=O + hydrogen atom ([H]); 4.081
C-H: N[CH]C(O)C(O)CC=O + hydrogen atom ([H]); 4.078
C-H: NCC(O)C(O)[CH]C=O + hydrogen atom ([H]); 3.989
C-H: NCC(O)C(O)C[C]=O + hydrogen atom ([H]); 3.889
C-N: amino radical ([NH2]) + [CH2]C(O)C(O)CC=O; 3.833
C-C: [CH2]C(O)C(O)CN + formyl radical ([CH]=O); 3.699
C-C: NC[CH]O + O=CC[CH]O; 3.632
C-C: [CH2]N + O=CCC(O)[CH]O; 3.529
C-C: NCC(O)[CH]O + [CH2]C=O; 3.514